**Vibrations (calculated, isolated molecules, harmonic)**

CC(=O)Nc1c(N)c(NN)cc2snnc12, C8H10N6OS:

Frequencies (harmonic, cm-1): 46, 54, 67, 94, 117, 156, 173, 194, 220, 250, 265, 312, 331, 344, 381, 391, 422, 470, 506, 544, 555, 559, 580, 607, 636, 653, 693, 710, 745, 759, 777, 866, 869, 879, 910, 952, 988, 1005, 1048, 1061, 1092, 1159, 1214, 1258, 1283, 1307, 1318, 1327, 1358, 1406, 1409, 1469, 1479, 1493, 1501, 1531, 1571, 1612, 1656, 1684, 1710, 1745, 3058, 3135, 3166, 3241, 3439, 3474, 3501, 3563, 3584, 3596
Zero-point energy: 123.7 kcal/mol
Entropy at 298.15 K (vibrations below 60 cm^-1 counted as 60): 510.2 J/(mol K)
Rotational constants (GHz): 0.558, 0.428, 0.247

CC(=O)Nc1c(NC(=O)Nc2ccccc2)cccc1OCCO, C17H19N3O4:

Frequencies (harmonic, cm-1): 13, 20, 30, 38, 54, 60, 65, 69, 86, 94, 102, 144, 166, 178, 209, 236, 238, 261, 286, 298, 315, 336, 354, 367, 413, 414, 457, 504, 512, 519, 521, 540, 564, 591, 600, 625, 632, 638, 679, 702, 721, 730, 753, 764, 767, 786, 823, 840, 845, 873, 882, 893, 906, 916, 966, 981, 982, 1001, 1004, 1015, 1033, 1049, 1062, 1065, 1092, 1108, 1113, 1136, 1147, 1172, 1200, 1201, 1220, 1229, 1239, 1272, 1274, 1294, 1317, 1335, 1350, 1357, 1369, 1396, 1406, 1412, 1432, 1474, 1478, 1487, 1498, 1504, 1507, 1525, 1536, 1566, 1576, 1593, 1644, 1648, 1654, 1664, 1729, 1771, 3044, 3057, 3060, 3108, 3129, 3140, 3157, 3164, 3185, 3194, 3197, 3209, 3229, 3250, 3257, 3394, 3613, 3621, 3844
Zero-point energy: 217.8 kcal/mol
Entropy at 298.15 K (vibrations below 60 cm^-1 counted as 60): 673.5 J/(mol K)
Rotational constants (GHz): 0.512, 0.099, 0.089